# Conformers (calculated, gas phase, atoms numbered as in the SMILES, hydrogens last, ±0.004 eV)

## CC(C)[C@@H]1O[C@H]1C(F)F

conformer	shape	ΔE (eV)
1	C1-C2-C4-O5 162°; O5-C6-C7-F8 159°	0.000
2	C1-C2-C4-O5 44°; O5-C6-C7-F8 159°	0.027
3	C1-C2-C4-O5 -74°; O5-C6-C7-F8 54°	0.056
4	C1-C2-C4-O5 44°; O5-C6-C7-F8 -75°	0.092
5	C1-C2-C4-O5 -74°; O5-C6-C7-F8 -76°	0.096

## C=C[C@@H](Cl)CC1CC1

conformer	shape	ΔE (eV)
1	C1-C2-C3-Cl4 119°; C2-C3-C5-C6 67°; C3-C5-C6-C7 83°	0.000
2	C1-C2-C3-Cl4 119°; C2-C3-C5-C6 174°; C3-C5-C6-C7 -81°	0.004
3	C1-C2-C3-Cl4 118°; C2-C3-C5-C6 66°; C3-C5-C6-C7 -159°	0.027
4	C1-C2-C3-Cl4 119°; C2-C3-C5-C6 -56°; C3-C5-C6-C7 89°	0.029
5	C1-C2-C3-Cl4 119°; C2-C3-C5-C6 175°; C3-C5-C6-C7 163°	0.041

## C=Cc1cc(CC)[nH]n1

conformer	shape	ΔE (eV)
1	C1-C2-C3-C4 -1°; C4-C5-C6-C7 90°	0.000
2	C1-C2-C3-C4 -180°; C4-C5-C6-C7 -90°	0.042

## CN[C@@H]1CS[C@@](CN)(OCc2cnsn2)[C@@H]1F

conformer	shape	ΔE (eV)
1	C1-N2-C3-C4 -63°; S5-C6-C7-N8 179°; C6-C7-N8-H27 -47°; S5-C6-O9-C10 -64°; C6-O9-C10-C11 162°	0.000
2	C1-N2-C3-C4 -62°; S5-C6-C7-N8 45°; C6-C7-N8-H27 165°; S5-C6-O9-C10 -62°; C6-O9-C10-C11 168°	0.065
3	C1-N2-C3-C4 -172°; S5-C6-C7-N8 180°; C6-C7-N8-H27 175°; S5-C6-O9-C10 -63°; C6-O9-C10-C11 165°	0.112
4	C1-N2-C3-C4 -60°; S5-C6-C7-N8 60°; C6-C7-N8-H27 53°; S5-C6-O9-C10 10°; C6-O9-C10-C11 -81°	0.139
5	C1-N2-C3-C4 -168°; S5-C6-C7-N8 179°; C6-C7-N8-H27 -66°; S5-C6-O9-C10 -50°; C6-O9-C10-C11 100°	0.156